Conformers (calculated, gas phase, atoms numbered as in the SMILES, hydrogens last, machine-learned potential, ±0.004 eV):

O[C@H](CCl)[C@H](O)CC1CC1:

| conformer | shape | relative energy (eV) |
| --- | --- | --- |
| 1 | H11-O1-C2-C3 -49°; O1-C2-C3-Cl4 60°; O1-C2-C5-O6 61°; C2-C5-O6-H16 -56°; C2-C5-C7-C8 -62° | 0.000 |
| 2 | H11-O1-C2-C3 82°; O1-C2-C3-Cl4 170°; O1-C2-C5-O6 53°; C2-C5-O6-H16 177°; C2-C5-C7-C8 174°; hydrogen bond O1-H···O6 2.14 Å | 0.026 |
| 3 | H11-O1-C2-C3 -49°; O1-C2-C3-Cl4 59°; O1-C2-C5-O6 58°; C2-C5-O6-H16 -53°; C2-C5-C7-C8 -175° | 0.040 |
| 4 | H11-O1-C2-C3 81°; O1-C2-C3-Cl4 171°; O1-C2-C5-O6 58°; C2-C5-O6-H16 -171°; C2-C5-C7-C8 -61°; hydrogen bond O1-H···O6 2.20 Å | 0.049 |
| 5 | H11-O1-C2-C3 -61°; O1-C2-C3-Cl4 61°; O1-C2-C5-O6 -58°; C2-C5-O6-H16 47°; C2-C5-C7-C8 50°; hydrogen bond O6-H···O1 2.19 Å | 0.051 |

O[C@@H](CC1CC1)[C@H](O)CCl:

| conformer | shape | relative energy (eV) |
| --- | --- | --- |
| 1 | H11-O1-C2-C3 -176°; O1-C2-C3-C4 179°; C2-C3-C4-C5 147°; O1-C2-C7-O8 57°; C2-C7-O8-H21 -172° | 0.000 |
| 2 | H11-O1-C2-C3 45°; O1-C2-C3-C4 -63°; C2-C3-C4-C5 157°; O1-C2-C7-O8 178°; C2-C7-O8-H21 -78° | 0.010 |
| 3 | H11-O1-C2-C3 -175°; O1-C2-C3-C4 -72°; C2-C3-C4-C5 155°; O1-C2-C7-O8 57°; C2-C7-O8-H21 -171° | 0.020 |
| 4 | H11-O1-C2-C3 61°; O1-C2-C3-C4 -64°; C2-C3-C4-C5 -80°; O1-C2-C7-O8 179°; C2-C7-O8-H21 -78° | 0.044 |
| 5 | H11-O1-C2-C3 -51°; O1-C2-C3-C4 60°; C2-C3-C4-C5 155°; O1-C2-C7-O8 -180°; C2-C7-O8-H21 -170° | 0.055 |

O[C@H](CCl)[C@H](O)CCF:

| conformer | shape | relative energy (eV) |
| --- | --- | --- |
| 1 | H10-O1-C2-C3 -49°; O1-C2-C3-Cl4 58°; O1-C2-C5-O6 58°; C2-C5-O6-H15 -49°; C2-C5-C7-C8 -175°; hydrogen bond O6-H···O1 2.25 Å | 0.000 |
| 2 | H10-O1-C2-C3 51°; O1-C2-C3-Cl4 -63°; O1-C2-C5-O6 -57°; C2-C5-O6-H15 43°; C2-C5-C7-C8 58°; hydrogen bond O6-H···O1 2.22 Å | 0.009 |
| 3 | H10-O1-C2-C3 94°; O1-C2-C3-Cl4 -69°; O1-C2-C5-O6 42°; C2-C5-O6-H15 71°; C2-C5-C7-C8 -178°; hydrogen bond O1-H···O6 2.11 Å | 0.047 |
| 4 | H10-O1-C2-C3 -49°; O1-C2-C3-Cl4 59°; O1-C2-C5-O6 57°; C2-C5-O6-H15 -50°; C2-C5-C7-C8 -177°; hydrogen bond O6-H···O1 2.24 Å | 0.053 |
| 5 | H10-O1-C2-C3 -59°; O1-C2-C3-Cl4 60°; O1-C2-C5-O6 -55°; C2-C5-O6-H15 46°; C2-C5-C7-C8 175°; hydrogen bond O6-H···O1 2.16 Å | 0.058 |

O[C@@H](CCF)[C@H](O)CCl:

| conformer | shape | relative energy (eV) |
| --- | --- | --- |
| 1 | H10-O1-C2-C3 44°; O1-C2-C3-C4 -73°; C2-C3-C4-F5 60°; O1-C2-C6-O7 176°; C2-C6-O7-H17 -173° | 0.000 |
| 2 | H10-O1-C2-C3 -179°; O1-C2-C3-C4 -69°; C2-C3-C4-F5 -65°; O1-C2-C6-O7 58°; C2-C6-O7-H17 -171° | 0.013 |
| 3 | H10-O1-C2-C3 -78°; O1-C2-C3-C4 -61°; C2-C3-C4-F5 -66°; O1-C2-C6-O7 -62°; C2-C6-O7-H17 175°; hydrogen bond O1-H···O7 2.25 Å | 0.058 |
| 4 | H10-O1-C2-C3 152°; O1-C2-C3-C4 -67°; C2-C3-C4-F5 -64°; O1-C2-C6-O7 173°; C2-C6-O7-H17 -69° | 0.068 |
| 5 | H10-O1-C2-C3 -178°; O1-C2-C3-C4 177°; C2-C3-C4-F5 55°; O1-C2-C6-O7 58°; C2-C6-O7-H17 -173° | 0.080 |

O[C@H](CCl)[C@H](O)COC(F)(F)F:

| conformer | shape | relative energy (eV) |
| --- | --- | --- |
| 1 | H13-O1-C2-C3 79°; O1-C2-C3-Cl4 170°; O1-C2-C5-O6 54°; C2-C5-O6-H18 -172°; C2-C5-C7-O8 177°; hydrogen bond O1-H···O6 2.17 Å | 0.000 |
| 2 | H13-O1-C2-C3 -52°; O1-C2-C3-Cl4 59°; O1-C2-C5-O6 54°; C2-C5-O6-H18 -43°; C2-C5-C7-O8 -63°; hydrogen bond O6-H···O1 2.16 Å | 0.001 |
| 3 | H13-O1-C2-C3 -173°; O1-C2-C3-Cl4 172°; O1-C2-C5-O6 45°; C2-C5-O6-H18 -37°; C2-C5-C7-O8 53°; hydrogen bond O1-H···O8 2.10 Å; hydrogen bond O6-H···O1 2.15 Å | 0.036 |
| 4 | H13-O1-C2-C3 -55°; O1-C2-C3-Cl4 59°; O1-C2-C5-O6 -53°; C2-C5-O6-H18 42°; C2-C5-C7-O8 -74°; hydrogen bond O6-H···O1 2.09 Å | 0.055 |
| 5 | H13-O1-C2-C3 -56°; O1-C2-C3-Cl4 62°; O1-C2-C5-O6 179°; C2-C5-O6-H18 179°; C2-C5-C7-O8 -179° | 0.059 |

O[C@@H](CCl)[C@H](O)c1ccncc1:

| conformer | shape | relative energy (eV) |
| --- | --- | --- |
| 1 | H13-O1-C2-C3 49°; O1-C2-C3-Cl4 -58°; O1-C2-C5-O6 -57°; C2-C5-O6-H18 49°; C2-C5-C7-C8 109°; hydrogen bond O6-H···O1 2.21 Å | 0.000 |
| 2 | H13-O1-C2-C3 -174°; O1-C2-C3-Cl4 -174°; O1-C2-C5-O6 56°; C2-C5-O6-H18 -178°; C2-C5-C7-C8 -98° | 0.072 |
| 3 | H13-O1-C2-C3 55°; O1-C2-C3-Cl4 -61°; O1-C2-C5-O6 -176°; C2-C5-O6-H18 -174°; C2-C5-C7-C8 84° | 0.089 |
| 4 | H13-O1-C2-C3 -92°; O1-C2-C3-Cl4 66°; O1-C2-C5-O6 -49°; C2-C5-O6-H18 -59°; C2-C5-C7-C8 112°; hydrogen bond O1-H···O6 2.20 Å | 0.103 |
| 5 | H13-O1-C2-C3 -167°; O1-C2-C3-Cl4 -173°; O1-C2-C5-O6 55°; C2-C5-O6-H18 77°; C2-C5-C7-C8 90°; hydrogen bond O1-H···O6 2.23 Å | 0.129 |